**Heats of reaction, calculated (isolated molecules, 298.15 K, from a machine-learned potential, ±0.02 eV)**

reaction: ΔH (eV)
CB(C)CCC#N + ClCl (chlorine) = CB(C)C(Cl)CC#N + Cl (hydrogen chloride): -1.237